**Electron affinities of radicals (computed, gas phase, 298.15 K, from a machine-learned potential, ±0.5 kcal/mol)**

| radical | anion | electron affinity (kcal/mol) |
| --- | --- | --- |
| CC(C)[CH]C(=O)N=[N+]=[N-] | CC(C)[CH-]C(=O)N=[N+]=[N-] | 51.1 |
| [C]#CCCCNC(C)=O | [C-]#CCCCNC(C)=O | 80.6 |
| C#CCCC[N]C(C)=O | C#CCCC[N-]C(C)=O | 64.4 |
| C#CCCCNC([CH2])=O | C#CCCCNC([CH2-])=O | 39.4 |
| N#Cc1ccc2c(c1)[N]C(C1CC1)=N2 | N#Cc1ccc2nc(C3CC3)[n-]c2c1 | 84.4 |